**Geometry (computed, isolated molecules, Å, at the energy minimum)**

CNc1nnncc1NN/C=N\O, C5H9N7O

22
C5H9N7O
H -1.441 1.467 -0.750
C 0.315 -0.397 -0.494
N 0.930 -0.195 1.772
C -2.484 1.028 -2.507
N -1.645 0.695 -1.364
H -3.258 1.710 -2.168
C 1.355 -1.235 -0.803
H 1.461 1.787 2.204
N -0.452 -0.764 -2.719
H 0.651 -1.050 2.233
O 1.591 -0.751 4.159
H 2.128 -1.471 -0.089
C -0.582 -0.151 -1.550
H 1.865 -0.772 5.077
N 0.109 0.242 0.730
H -2.945 0.125 -2.891
N 1.773 0.613 3.821
N 0.563 -1.605 -2.929
C 1.387 0.793 2.616
H -1.915 1.486 -3.317
H -0.873 0.264 0.983
N 1.467 -1.820 -2.014

Rotational constants (GHz): 1.555, 0.399, 0.328

N#C[C@@H]1CCCO[C@@H]1S(=O)(=O)N[C@H]1N[C@H]2CCC[C@@H]2[C@@H]1F, C13H20FN3O3S

41
C13H20FN3O3S
H -2.169 -4.140 -1.665
N 1.963 1.906 0.066
H 1.164 4.314 -1.026
H -2.817 -3.953 0.778
H 1.246 0.013 -1.730
O 2.975 -1.869 0.409
C 1.048 2.911 0.582
H 1.699 0.087 1.195
H -1.014 -4.931 -0.598
H -2.575 -2.377 0.029
H -0.502 5.336 1.294
H -0.561 -3.875 1.771
C 0.667 -2.803 -0.262
C 0.998 4.329 0.052
S 2.088 -1.782 -0.702
C -1.434 -3.963 -0.881
N 1.564 -0.272 -0.816
C -0.468 4.734 0.387
H -1.521 3.261 1.638
H -0.835 0.216 0.052
O 2.461 -2.204 -2.014
H 1.111 -3.753 0.064
H 1.044 2.947 1.681
C -1.009 -2.961 1.366
C -0.284 2.359 0.125
H -0.892 5.339 -0.411
O 0.020 -2.155 0.792
C -0.185 0.921 0.559
H 1.725 5.005 0.500
H -0.248 2.348 -0.971
N -1.251 -0.890 -2.455
H 2.890 1.935 0.465
H -2.204 3.403 0.021
C -2.070 -3.295 0.333
C -0.813 -1.865 -2.014
C 1.321 0.607 0.314
C -0.283 -3.101 -1.427
F -0.431 0.812 1.927
H -1.411 -2.373 2.186
H 0.270 -3.629 -2.204
C -1.276 3.409 0.588

Rotational constants (GHz): 0.498, 0.204, 0.179

O=[N+]([O-])[C@@H]1C=C1c1ccccc1, C9H7NO2

19
C9H7NO2
H -1.752 0.598 0.218
H 2.134 -1.161 0.585
C 0.248 -0.169 0.321
H -2.705 -1.213 1.616
H -1.233 -2.994 2.497
N -0.368 1.942 -2.503
C 1.740 1.504 -1.135
C 1.078 -1.178 0.817
O -1.232 2.776 -2.729
C -1.648 -1.201 1.394
O -0.094 0.993 -3.218
H 1.185 -2.969 1.984
C -1.117 -0.185 0.611
H 0.091 3.044 -0.771
C 0.400 2.114 -1.227
H 2.760 1.603 -1.452
C -0.819 -2.202 1.889
C 0.789 0.888 -0.498
C 0.544 -2.189 1.600

Rotational constants (GHz): 2.251, 0.535, 0.477